Calculated reaction energies (gas phase, 298.15 K, from a machine-learned potential, ±0.03 eV)

reaction: ΔH (eV)
OCCC1CC1C=C[SiH3] + hydrogen chloride, Cl ⇌ OCCC1CC1C(Cl)C[SiH3]: -0.579
OCCC1CC1C=C[SiH3] + methane, C ⇌ CCC1CC1C=C[SiH3] + methanol, CO: 0.316